Electron affinities of radicals (calculated, gas phase, 298.15 K, from a machine-learned potential, ±0.03 eV)

{"radical": "C=Cc1nccnc1CC1Cc2cc(SC)nc(SCC[NH])c2C1", "anion": "C=Cc1nccnc1CC1Cc2cc(SC)nc(SCC[NH-])c2C1", "electron_affinity_ev": 1.277}
{"radical": "C=CC[C](C#N)c1ccccc1", "anion": "C=CC[C-](C#N)c1ccccc1", "electron_affinity_ev": 1.957}